Relaxed molecules: computed positions (nm); atoms in the order of the SMILES, hydrogens last

atom x y z
F1 -0.0385 0.3170 0.4398
C2 -0.0225 0.2485 0.3252
C3 0.0489 0.3063 0.2220
C4 0.0642 0.2343 0.1040
C5 0.0096 0.1071 0.0886
C6 0.0272 0.0308 -0.0403
C7 -0.1070 -0.0001 -0.1074
C8 -0.0872 -0.0738 -0.2394
C9 -0.0053 -0.2017 -0.2230
S10 -0.1082 -0.3238 -0.1334
C11 0.1265 -0.1726 -0.1517
C12 0.1065 -0.0987 -0.0200
C13 -0.0617 0.0523 0.1956
C14 -0.0783 0.1224 0.3144
H15 0.0910 0.4049 0.2344
H16 0.1199 0.2783 0.0222
H17 0.0843 0.0945 -0.1086
H18 -0.1619 0.0926 -0.1245
H19 -0.1679 -0.0607 -0.0398
H20 -0.0328 -0.0087 -0.3086
H21 -0.1833 -0.0967 -0.2856
H22 0.0144 -0.2441 -0.3213
H23 -0.0241 -0.4268 -0.1475
H24 0.1816 -0.2653 -0.1353
H25 0.1873 -0.1108 -0.2187
H26 0.0528 -0.1631 0.0499
H27 0.2032 -0.0758 0.0251
H28 -0.1050 -0.0465 0.1867
H29 -0.1334 0.0809 0.3975

Bonds of each atom but hydrogen, with their lengths:
F1: C2 0.1345
C2: F1 0.1345, C3 0.1382, C14 0.1383
C3: C2 0.1382, C4 0.1391, H15 0.1079
C4: C3 0.1391, C5 0.1393, H16 0.1083
C5: C4 0.1393, C6 0.1508, C13 0.1398
C6: C5 0.1508, C7 0.1532, C12 0.1532, H17 0.1095
C7: C6 0.1532, C8 0.1525, H18 0.1091, H19 0.1093
C8: C7 0.1525, C9 0.1528, H20 0.1095, H21 0.1091
C9: C8 0.1528, S10 0.1831, C11 0.1526, H22 0.1089
S10: C9 0.1831, H23 0.1337
C11: C9 0.1526, C12 0.1523, H24 0.1091, H25 0.1096
C12: C6 0.1532, C11 0.1523, H26 0.1092, H27 0.1091
C13: C5 0.1398, C14 0.1389, H28 0.1082
C14: C2 0.1383, C13 0.1389, H29 0.1080

Aromatic bonds: C2:C3, C2:C14, C3:C4, C4:C5, C5:C13, C13:C14

SMILES: Fc1ccc([C@@H]2CC[C@H](S)CC2)cc1

atom x y z
C1 0.1737 -0.3357 0.2408
C2 0.1989 -0.2174 0.2379
N3 0.2355 -0.0883 0.2433
C4 0.1761 -0.0022 0.1680
C5 0.0698 -0.0288 0.0737
C6 0.0191 0.0722 0.0022
O7 -0.0813 0.0488 -0.0872
C8 -0.1282 0.1570 -0.1579
C9 -0.2369 0.1139 -0.2508
O10 -0.0852 0.2678 -0.1440
H11 0.1522 -0.4394 0.2439
H12 0.2104 0.1004 0.1770
H13 0.0329 -0.1297 0.0622
H14 0.0520 0.1749 0.0095
H15 -0.3169 0.0671 -0.1938
H16 -0.2741 0.1999 -0.3048
H17 -0.1980 0.0395 -0.3201

Bonds of each atom but hydrogen, with their lengths:
C1: C2 0.1210, H11 0.1060
C2: C1 0.1210, N3 0.1343
N3: C2 0.1343, C4 0.1289
C4: N3 0.1289, C5 0.1446, H12 0.1086
C5: C4 0.1446, C6 0.1337, H13 0.1080
C6: C5 0.1337, O7 0.1365, H14 0.1081
O7: C6 0.1365, C8 0.1375
C8: O7 0.1375, C9 0.1493, O10 0.1197
C9: C8 0.1493, H15 0.1088, H16 0.1081, H17 0.1089
O10: C8 0.1197

Double bonds: N3=C4, C5=C6, C8=O10
Triple bond: C1#C2

SMILES: C#C/N=C\C=C\OC(C)=O

atom x y z
C1 -0.1306 0.1920 0.0730
N2 0.0122 0.1738 0.0923
C3 0.0581 0.0562 0.0887
C4 -0.0171 -0.0724 0.0696
C5 -0.0430 -0.1018 -0.0762
O6 -0.0228 -0.0266 -0.1678
O7 -0.0946 -0.2248 -0.0905
C8 -0.1251 -0.2606 -0.2259
O9 0.1900 0.0314 0.1025
C10 0.2722 0.1472 0.1157
H11 -0.1533 0.2981 0.0779
H12 -0.1892 0.1418 0.1505
H13 -0.1629 0.1549 -0.0245
H14 -0.1137 -0.0682 0.1201
H15 0.0389 -0.1552 0.1125
H16 -0.1972 -0.1910 -0.2678
H17 -0.0348 -0.2591 -0.2863
H18 -0.1665 -0.3606 -0.2208
H19 0.3735 0.1097 0.1247
H20 0.2620 0.2110 0.0282
H21 0.2438 0.2041 0.2039

Bonds of each atom but hydrogen, with their lengths:
C1: N2 0.1452, H11 0.1086, H12 0.1094, H13 0.1092
N2: C1 0.1452, C3 0.1263
C3: N2 0.1263, C4 0.1502, O9 0.1349
C4: C3 0.1502, C5 0.1510, H14 0.1091, H15 0.1088
C5: C4 0.1510, O6 0.1202, O7 0.1341
O6: C5 0.1202
O7: C5 0.1341, C8 0.1433
C8: O7 0.1433, H16 0.1086, H17 0.1086, H18 0.1084
O9: C3 0.1349, C10 0.1426
C10: O9 0.1426, H19 0.1084, H20 0.1088, H21 0.1087

Double bonds: N2=C3, C5=O6

SMILES: C/N=C(\CC(=O)OC)OC

atom x y z
Si1 -0.0407 -0.1800 0.2139
Si2 0.1641 -0.1336 0.1127
C3 0.1682 0.0440 0.0492
C4 0.0484 0.0717 -0.0371
C5 -0.0672 0.1279 0.0170
C6 -0.1801 0.1484 -0.0615
C7 -0.1792 0.1125 -0.1958
C8 -0.0646 0.0565 -0.2509
C9 0.0481 0.0360 -0.1722
H10 -0.0719 -0.0764 0.3149
H11 -0.1501 -0.1835 0.1147
H12 -0.0344 -0.3110 0.2822
H13 0.1843 -0.2260 -0.0011
H14 0.2740 -0.1556 0.2096
H15 0.2608 0.0594 -0.0064
H16 0.1700 0.1116 0.1349
H17 -0.0686 0.1565 0.1215
H18 -0.2686 0.1924 -0.0178
H19 -0.2669 0.1284 -0.2570
H20 -0.0627 0.0286 -0.3553
H21 0.1370 -0.0078 -0.2156

Bonds of each atom but hydrogen, with their lengths:
Si1: Si2 0.2331, H10 0.1480, H11 0.1477, H12 0.1479
Si2: Si1 0.2331, C3 0.1887, H13 0.1480, H14 0.1482
C3: Si2 0.1887, C4 0.1502, H15 0.1091, H16 0.1092
C4: C3 0.1502, C5 0.1395, C9 0.1397
C5: C4 0.1395, C6 0.1390, H17 0.1084
C6: C5 0.1390, C7 0.1390, H18 0.1081
C7: C6 0.1390, C8 0.1389, H19 0.1081
C8: C7 0.1389, C9 0.1390, H20 0.1081
C9: C4 0.1397, C8 0.1390, H21 0.1082

Aromatic bonds: C4:C5, C4:C9, C5:C6, C6:C7, C7:C8, C8:C9

SMILES: [SiH3][SiH2]Cc1ccccc1